# Computed reaction enthalpies from bond strengths (isolated molecules, 298.15 K, bond dissociation enthalpies in kJ/mol, machine-learned potential, ±2 kJ/mol)

NCCOCC=O + CCl (chloromethane) → CCCOCC=O + NCl: ΔH 78.8 kJ/mol
  broken: C-N in NCCOCC=O 364.6, C-Cl in CCl (chloromethane) 349.7
  formed: C-C in CCCOCC=O 379.1, N-Cl in NCl 256.4